## Reaction enthalpies from bond strengths, computed (isolated molecules, 298.15 K, bond dissociation enthalpies in kJ/mol, machine-learned potential, ±2 kJ/mol)

C=CC(OC#N)S(C)(=O)=O + CCl → CC(OC#N)S(C)(=O)=O + C=CCl: ΔH -13.4 kJ/mol
  broken: C-C in C=CC(OC#N)S(C)(=O)=O 432.4, C-Cl in CCl 349.7
  formed: C-C in CC(OC#N)S(C)(=O)=O 399.5, C-Cl in C=CCl 396.0